# Calculated interaction energies (gas phase, molecules kept rigid in the shapes that they have in contact, zero with the same shapes far apart, ±0.4 kJ/mol)

## bromine (BrBr) and nitrogen (N#N), Br···N

{"distance_angstrom": 2.74, "energy_kj_per_mol": -1}
{"distance_angstrom": 2.94, "energy_kj_per_mol": -5}
{"distance_angstrom": 3.14, "energy_kj_per_mol": -5}
{"distance_angstrom": 3.34, "energy_kj_per_mol": -5}
{"distance_angstrom": 3.54, "energy_kj_per_mol": -4}
{"distance_angstrom": 3.84, "energy_kj_per_mol": -3}
{"distance_angstrom": 4.14, "energy_kj_per_mol": -2}
{"distance_angstrom": 4.64, "energy_kj_per_mol": -1}
{"distance_angstrom": 5.14, "energy_kj_per_mol": -1}
{"distance_angstrom": 6.14, "energy_kj_per_mol": 0}
{"distance_angstrom": 7.14, "energy_kj_per_mol": 0}
{"distance_angstrom": 9.14, "energy_kj_per_mol": 0}

## CC(=S)C(C)C and hydrogen sulfide (S), S···S

{"distance_angstrom": 3.62, "energy_kj_per_mol": -7}
{"distance_angstrom": 3.82, "energy_kj_per_mol": -12}
{"distance_angstrom": 4.02, "energy_kj_per_mol": -13}
{"distance_angstrom": 4.22, "energy_kj_per_mol": -12}
{"distance_angstrom": 4.42, "energy_kj_per_mol": -11}
{"distance_angstrom": 4.72, "energy_kj_per_mol": -9}
{"distance_angstrom": 5.02, "energy_kj_per_mol": -6}
{"distance_angstrom": 5.52, "energy_kj_per_mol": -4}
{"distance_angstrom": 6.02, "energy_kj_per_mol": -3}
{"distance_angstrom": 7.02, "energy_kj_per_mol": -1}
{"distance_angstrom": 8.02, "energy_kj_per_mol": -1}
{"distance_angstrom": 10.02, "energy_kj_per_mol": 0}

## methanol (CO) and tetrahydrofuran (C1CCOC1), H···O

{"distance_angstrom": 1.44, "energy_kj_per_mol": -6}
{"distance_angstrom": 1.64, "energy_kj_per_mol": -27}
{"distance_angstrom": 1.84, "energy_kj_per_mol": -31}
{"distance_angstrom": 2.04, "energy_kj_per_mol": -29}
{"distance_angstrom": 2.24, "energy_kj_per_mol": -25}
{"distance_angstrom": 2.54, "energy_kj_per_mol": -18}
{"distance_angstrom": 2.84, "energy_kj_per_mol": -13}
{"distance_angstrom": 3.34, "energy_kj_per_mol": -8}
{"distance_angstrom": 3.84, "energy_kj_per_mol": -5}
{"distance_angstrom": 4.84, "energy_kj_per_mol": -2}
{"distance_angstrom": 5.84, "energy_kj_per_mol": -1}
{"distance_angstrom": 7.84, "energy_kj_per_mol": 0}

## C/N=N/CCF and chloromethane (CCl), C···Cl

{"distance_angstrom": 3.48, "energy_kj_per_mol": -8}
{"distance_angstrom": 3.68, "energy_kj_per_mol": -14}
{"distance_angstrom": 3.88, "energy_kj_per_mol": -15}
{"distance_angstrom": 4.08, "energy_kj_per_mol": -15}
{"distance_angstrom": 4.28, "energy_kj_per_mol": -13}
{"distance_angstrom": 4.58, "energy_kj_per_mol": -10}
{"distance_angstrom": 4.88, "energy_kj_per_mol": -8}
{"distance_angstrom": 5.38, "energy_kj_per_mol": -5}
{"distance_angstrom": 5.88, "energy_kj_per_mol": -4}
{"distance_angstrom": 6.88, "energy_kj_per_mol": -2}
{"distance_angstrom": 7.88, "energy_kj_per_mol": -1}
{"distance_angstrom": 9.88, "energy_kj_per_mol": 0}

## 2-pyridone (O=c1cccc[nH]1) and hydrazine (NN), H···N

{"distance_angstrom": 1.51, "energy_kj_per_mol": -22}
{"distance_angstrom": 1.71, "energy_kj_per_mol": -49}
{"distance_angstrom": 1.91, "energy_kj_per_mol": -55}
{"distance_angstrom": 2.11, "energy_kj_per_mol": -52}
{"distance_angstrom": 2.31, "energy_kj_per_mol": -45}
{"distance_angstrom": 2.61, "energy_kj_per_mol": -34}
{"distance_angstrom": 2.91, "energy_kj_per_mol": -25}
{"distance_angstrom": 3.41, "energy_kj_per_mol": -15}
{"distance_angstrom": 3.91, "energy_kj_per_mol": -9}
{"distance_angstrom": 4.91, "energy_kj_per_mol": -4}
{"distance_angstrom": 5.91, "energy_kj_per_mol": -2}
{"distance_angstrom": 7.91, "energy_kj_per_mol": -1}

## dimethyl sulfide (CSC) and furan (c1ccoc1), S···C

{"distance_angstrom": 3.29, "energy_kj_per_mol": -6}
{"distance_angstrom": 3.49, "energy_kj_per_mol": -13}
{"distance_angstrom": 3.69, "energy_kj_per_mol": -14}
{"distance_angstrom": 3.89, "energy_kj_per_mol": -14}
{"distance_angstrom": 4.09, "energy_kj_per_mol": -12}
{"distance_angstrom": 4.39, "energy_kj_per_mol": -9}
{"distance_angstrom": 4.69, "energy_kj_per_mol": -7}
{"distance_angstrom": 5.19, "energy_kj_per_mol": -4}
{"distance_angstrom": 5.69, "energy_kj_per_mol": -2}
{"distance_angstrom": 6.69, "energy_kj_per_mol": -1}
{"distance_angstrom": 7.69, "energy_kj_per_mol": -1}
{"distance_angstrom": 9.69, "energy_kj_per_mol": 0}